Calculated conformers of CC(C)(Cl)[C@@H]1C[C@@H](F)O[C@](NN)(C(=O)O)[C@H]1F (isolated molecules, atoms numbered as in the SMILES, hydrogens last, ±0.1 kcal/mol)

conformer: shape | energy above the lowest (kcal/mol)
1: C1-C2-C5-C6 68°; O9-C10-N11-N12 173°; C10-N11-N12-H29 -83°; O9-C10-C13-O14 -25°; C10-C13-O15-H31 -8° | 0.00
2: C1-C2-C5-C6 -52°; O9-C10-N11-N12 -60°; C10-N11-N12-H29 144°; O9-C10-C13-O14 138°; C10-C13-O15-H31 -178°; C2 on C5 equatorial; F8 on C7 axial; N11 on C10 axial; C13 on C10 equatorial; F17 on C16 equatorial | 0.59
3: C1-C2-C5-C6 -53°; O9-C10-N11-N12 -44°; C10-N11-N12-H29 81°; O9-C10-C13-O14 -102°; C10-C13-O15-H31 5° | 1.78
4: C1-C2-C5-C6 -54°; O9-C10-N11-N12 85°; C10-N11-N12-H29 -89°; O9-C10-C13-O14 -38°; C10-C13-O15-H31 -3°; C2 on C5 equatorial; F8 on C7 axial; N11 on C10 axial; C13 on C10 equatorial; F17 on C16 equatorial | 1.97
5: C1-C2-C5-C6 -174°; O9-C10-N11-N12 -56°; C10-N11-N12-H29 87°; O9-C10-C13-O14 -28°; C10-C13-O15-H31 176°; C2 on C5 equatorial; F8 on C7 axial; N11 on C10 axial; C13 on C10 equatorial; F17 on C16 equatorial | 2.28